# Heats of reaction (computed, gas phase, 298.15 K, ±0.6 kcal/mol)

reaction: ΔH (kcal/mol)
- Fc1cc[nH]c1 + ClCl → Fc1c[nH]cc1Cl + Cl: -25.2
- Fc1cc[nH]c1 + O[N+](=O)[O-] → O=[N+]([O-])c1c[nH]cc1F + O: -26.1
- Fc1cc[nH]c1 + O[N+](=O)[O-] → O=[N+]([O-])c1[nH]ccc1F + O: -28.0
- Fc1cc[nH]c1 + ClCl → Fc1cc[nH]c1Cl + Cl: -25.4